Acidities of C#CCC(C=O)C=CC=C (computed, isolated molecules, 298.15 K, machine-learned potential, ±2 kJ/mol)

ion formed	atom	deprotonation enthalpy (kJ/mol)
C#CC[C-](C=O)C=CC=C	C	1409.1
[C-]#CCC(C=O)C=CC=C	C	1551.6